Calculated conformers (isolated molecules, atoms numbered as in the SMILES, hydrogens last, ±0.4 kJ/mol)

**CCc1ccnc(NC(C)=O)c1**

{"conformer": "1", "shape": "C1-C2-C3-C4 89°; N6-C7-N8-C9 -179°; C7-N8-C9-C10 178°", "energy_above_the_lowest_kj_per_mol": 0.0}
{"conformer": "2", "shape": "C1-C2-C3-C4 0°; N6-C7-N8-C9 179°; C7-N8-C9-C10 -178°", "energy_above_the_lowest_kj_per_mol": 3.0}
{"conformer": "3", "shape": "C1-C2-C3-C4 81°; N6-C7-N8-C9 5°; C7-N8-C9-C10 1°", "energy_above_the_lowest_kj_per_mol": 15.9}
{"conformer": "4", "shape": "C1-C2-C3-C4 -89°; N6-C7-N8-C9 0°; C7-N8-C9-C10 -1°", "energy_above_the_lowest_kj_per_mol": 16.0}

**CC(=O)C(=O)CCC=O**

{"conformer": "1", "shape": "C1-C2-C4-O5 12°; C2-C4-C6-C7 160°; C4-C6-C7-C8 -66°; C6-C7-C8-O9 0°", "energy_above_the_lowest_kj_per_mol": 0.0}
{"conformer": "2", "shape": "C1-C2-C4-O5 -15°; C2-C4-C6-C7 -155°; C4-C6-C7-C8 64°; C6-C7-C8-O9 -1°", "energy_above_the_lowest_kj_per_mol": 0.0}
{"conformer": "3", "shape": "C1-C2-C4-O5 -28°; C2-C4-C6-C7 -39°; C4-C6-C7-C8 -44°; C6-C7-C8-O9 15°", "energy_above_the_lowest_kj_per_mol": 3.2}
{"conformer": "4", "shape": "C1-C2-C4-O5 0°; C2-C4-C6-C7 179°; C4-C6-C7-C8 180°; C6-C7-C8-O9 0°", "energy_above_the_lowest_kj_per_mol": 5.5}
{"conformer": "5", "shape": "C1-C2-C4-O5 5°; C2-C4-C6-C7 -77°; C4-C6-C7-C8 -180°; C6-C7-C8-O9 -2°", "energy_above_the_lowest_kj_per_mol": 9.0}

**O=C(O)CCc1cccc(-c2ccco2)c1**

{"conformer": "1", "shape": "O1-C2-O3-H17 1°; O1-C2-C4-C5 25°; C2-C4-C5-C6 72°; C4-C5-C6-C7 -96°; C9-C10-C11-C12 -2°", "energy_above_the_lowest_kj_per_mol": 0.0}
{"conformer": "2", "shape": "O1-C2-O3-H17 0°; O1-C2-C4-C5 -30°; C2-C4-C5-C6 -70°; C4-C5-C6-C7 -84°; C9-C10-C11-C12 0°", "energy_above_the_lowest_kj_per_mol": 1.3}
{"conformer": "3", "shape": "O1-C2-O3-H17 0°; O1-C2-C4-C5 -1°; C2-C4-C5-C6 180°; C4-C5-C6-C7 -96°; C9-C10-C11-C12 -5°", "energy_above_the_lowest_kj_per_mol": 1.5}
{"conformer": "4", "shape": "O1-C2-O3-H17 0°; O1-C2-C4-C5 1°; C2-C4-C5-C6 179°; C4-C5-C6-C7 -88°; C9-C10-C11-C12 -179°", "energy_above_the_lowest_kj_per_mol": 1.7}
{"conformer": "5", "shape": "O1-C2-O3-H17 1°; O1-C2-C4-C5 -132°; C2-C4-C5-C6 60°; C4-C5-C6-C7 76°; C9-C10-C11-C12 178°", "energy_above_the_lowest_kj_per_mol": 4.2}

**C[C@H](CCl)O[N+](=O)[O-]**

{"conformer": "1", "shape": "C1-C2-C3-Cl4 69°; C1-C2-O5-N6 -160°; C2-O5-N6-O7 2°", "energy_above_the_lowest_kj_per_mol": 0.0}
{"conformer": "2", "shape": "C1-C2-C3-Cl4 67°; C1-C2-O5-N6 -79°; C2-O5-N6-O7 177°", "energy_above_the_lowest_kj_per_mol": 2.2}
{"conformer": "3", "shape": "C1-C2-C3-Cl4 -54°; C1-C2-O5-N6 -78°; C2-O5-N6-O7 -5°", "energy_above_the_lowest_kj_per_mol": 4.6}
{"conformer": "4", "shape": "C1-C2-C3-Cl4 74°; C1-C2-O5-N6 65°; C2-O5-N6-O7 9°", "energy_above_the_lowest_kj_per_mol": 10.5}
{"conformer": "5", "shape": "C1-C2-C3-Cl4 177°; C1-C2-O5-N6 65°; C2-O5-N6-O7 -178°", "energy_above_the_lowest_kj_per_mol": 12.3}

**O=[N+]([O-])c1cc(O)nc(Cl)n1**

{"conformer": "1", "shape": "O1-N2-C4-C5 0°; C5-C6-O7-H13 180°", "energy_above_the_lowest_kj_per_mol": 0.0}
{"conformer": "2", "shape": "O1-N2-C4-C5 0°; C5-C6-O7-H13 0°", "energy_above_the_lowest_kj_per_mol": 18.8}

**C=Cc1cc2c(c(F)c1CC)SCCC2**

{"conformer": "1", "shape": "C1-C2-C3-C4 28°; C7-C9-C10-C11 -98°", "energy_above_the_lowest_kj_per_mol": 0.0}
{"conformer": "2", "shape": "C1-C2-C3-C4 -30°; C7-C9-C10-C11 -88°", "energy_above_the_lowest_kj_per_mol": 0.1}